Bond lengths and angles of N[C@@H]1[C@@H](F)[C@H]1/C=C/Oc1cc(COc2ccncc2)ccn1, calculated (gas phase, atoms numbered as in the SMILES, hydrogens last)

| bond | length (Å) |
| --- | --- |
| N1-C2 | 1.435 |
| C2-C3 | 1.485 |
| C3-F4 | 1.367 |
| C3-C5 | 1.499 |
| C5-C6 | 1.471 |
| C6=C7 | 1.330 |
| C7-O8 | 1.377 |
| O8-C9 | 1.355 |
| C9:C10 | 1.402 |
| C10:C11 | 1.377 |
| C11-C12 | 1.500 |
| C12-O13 | 1.414 |
| O13-C14 | 1.354 |
| C14:C15 | 1.390 |
| C15:C16 | 1.394 |
| C16:N17 | 1.330 |
| N17:C18 | 1.340 |
| C18:C19 | 1.383 |
| C11:C20 | 1.402 |
| C20:C21 | 1.378 |
| C21:N22 | 1.344 |
| C5-C2 | 1.522 |
| N22:C9 | 1.316 |
| C19:C14 | 1.394 |

| angle | value (degrees) |
| --- | --- |
| N1-C2-C3 | 116.9 |
| N1-C2-C5 | 116.9 |
| C3-C2-C5 | 59.8 |
| C2-C3-F4 | 117.4 |
| C2-C3-C5 | 61.3 |
| F4-C3-C5 | 117.4 |
| C3-C5-C6 | 119.9 |
| C3-C5-C2 | 58.9 |
| C6-C5-C2 | 119.8 |
| C5-C6-C7 | 121.8 |
| C6-C7-O8 | 119.2 |
| C7-O8-C9 | 118.7 |
| O8-C9-C10 | 115.2 |
| O8-C9-N22 | 120.1 |